Conformers, computed (gas phase, atoms numbered as in the SMILES, hydrogens last, ±0.1 kcal/mol)

**C#Cc1n[nH]nc1/N=C(\OCc1ccc[nH]1)[C@H]1SCC[C@@H]1O**

conformer	shape	energy above the lowest (kcal/mol)
1	N6-C7-N8-C9 -108°; N8-C9-O10-C11 -172°; C9-O10-C11-C12 70°; O10-C11-C12-C13 -142°; N8-C9-C17-S18 -109°	0.00
2	N6-C7-N8-C9 121°; N8-C9-O10-C11 -39°; C9-O10-C11-C12 -60°; O10-C11-C12-C13 -84°; N8-C9-C17-S18 -25°; hydrogen bond N16-H···N6 2.08 Å	0.09
3	N6-C7-N8-C9 -101°; N8-C9-O10-C11 179°; C9-O10-C11-C12 174°; O10-C11-C12-C13 -134°; N8-C9-C17-S18 -117°	2.86
4	N6-C7-N8-C9 -58°; N8-C9-O10-C11 141°; C9-O10-C11-C12 -50°; O10-C11-C12-C13 139°; N8-C9-C17-S18 -21°; hydrogen bond N16-H···N6 2.07 Å	3.08

**C#Cc1n[nH]nc1OC**

conformer	shape	energy above the lowest (kcal/mol)
1	N6-C7-O8-C9 0°	0.00
2	N6-C7-O8-C9 180°	2.93

**C#Cc1nc(B(O)OC(=O)c2cccc(NC(C)=O)c2)no1**

conformer	shape	energy above the lowest (kcal/mol)
1	N4-C5-B6-O7 -177°; C5-B6-O7-H24 180°; C5-B6-O8-C9 -180°; B6-O8-C9-O10 0°; O8-C9-C11-C12 179°; hydrogen bond O7-H···O10 1.90 Å	0.00
2	N4-C5-B6-O7 -161°; C5-B6-O7-H24 -1°; C5-B6-O8-C9 37°; B6-O8-C9-O10 30°; O8-C9-C11-C12 -1°	3.80
3	N4-C5-B6-O7 159°; C5-B6-O7-H24 1°; C5-B6-O8-C9 -38°; B6-O8-C9-O10 -26°; O8-C9-C11-C12 -1°	3.80
4	N4-C5-B6-O7 160°; C5-B6-O7-H24 1°; C5-B6-O8-C9 -39°; B6-O8-C9-O10 -26°; O8-C9-C11-C12 177°	4.78
5	N4-C5-B6-O7 -160°; C5-B6-O7-H24 -1°; C5-B6-O8-C9 37°; B6-O8-C9-O10 31°; O8-C9-C11-C12 0°	5.22